Geometry (calculated, isolated molecules, Å, at the energy minimum)

34
C10H21NOSi
H -0.15 -2.17 3.77
H -0.51 2.52 -0.44
H 1.48 1.68 -3.93
H -0.86 -3.50 1.77
H 0.73 -1.33 1.60
H 2.18 1.65 1.94
C -1.02 -0.03 -2.83
C -0.33 1.45 -0.30
H -1.79 0.71 -3.05
H -1.48 -0.84 -2.26
H 2.05 -1.04 -2.41
N 0.45 1.27 0.92
C -0.12 0.58 2.06
O 2.22 2.38 0.04
H 0.40 2.85 -3.18
H 2.53 -0.14 -0.96
Si 0.42 0.74 -1.90
C 1.69 1.80 0.97
H -1.58 -1.14 3.59
H -0.68 -0.45 -3.78
C 1.68 -0.57 -1.49
C -1.51 -2.65 2.02
H -1.10 -1.78 -0.04
H 1.25 -1.36 -0.87
H -1.11 1.01 2.28
H -2.51 -3.02 2.23
H 0.52 0.78 2.92
C 1.14 2.08 -2.97
C -0.24 -0.92 1.88
H -2.23 -0.87 0.98
C -1.35 -1.52 0.98
H 1.99 2.55 -2.47
C -0.84 -1.73 3.06
H -1.30 0.98 -0.13

Structure: C[Si](C)(C)CN(C=O)CC1CCC1

19
C5H8F3NO2
O -0.38 -0.30 0.18
H -1.61 -1.89 -0.34
F -2.50 -0.82 1.87
F -3.88 -0.71 0.21
H 2.11 -0.44 1.05
H 2.80 -0.34 -0.58
H 2.87 1.86 0.32
H -1.83 -0.42 -1.31
C 0.71 -0.66 -0.54
C -2.67 -0.32 0.65
H 1.55 1.88 -0.84
C 1.88 1.48 0.12
H 0.20 1.55 1.08
H 1.48 -1.58 -1.99
C 1.95 -0.05 0.04
O 1.07 1.94 1.18
N 0.58 -1.40 -1.56
F -2.69 1.01 0.75
C -1.61 -0.80 -0.31

Structure: N=C(CCO)OCC(F)(F)F

32
C10H20NP
C 2.27 -2.02 -2.32
H -0.15 -0.72 -1.93
C -0.33 -0.67 -0.86
H -1.01 -1.49 -0.63
H -0.23 1.45 -0.71
H 3.21 0.76 -2.56
C 2.34 0.71 -1.91
C 0.86 -1.56 1.12
C -1.99 2.23 1.09
H -1.20 2.98 1.07
H 0.78 -2.65 0.96
H 0.37 0.95 1.88
H 1.44 0.76 -2.53
C -0.98 0.67 -0.54
H -1.79 0.86 -1.25
H 1.43 -1.80 -2.98
N 0.93 -0.84 -0.15
H 3.19 -1.99 -2.91
P 2.44 -0.83 -0.92
H -0.07 -1.43 3.02
H -3.51 3.65 1.45
C -3.25 2.61 1.30
H -4.05 1.88 1.33
H -2.42 0.17 0.96
H 1.81 -1.39 1.63
H -1.21 -1.63 1.72
C -1.54 0.82 0.88
H 2.16 -3.03 -1.92
C -0.56 0.40 1.98
H 2.36 1.58 -1.25
H -1.00 0.69 2.94
C -0.29 -1.11 2.01

Structure: C=C[C@@H]1CCCN(P(C)C)CC1

24
C8H12O4
H -1.54 0.14 -0.02
H 0.92 1.57 3.35
C -0.78 0.34 -2.02
C 0.41 1.21 -1.64
O -3.28 -1.16 -1.78
C -1.18 -0.51 -0.83
H 1.76 -1.31 0.34
H -2.15 -2.50 -0.77
H 2.36 0.92 -0.72
C 0.33 0.66 3.42
C 1.03 -0.57 0.02
H 0.44 0.21 4.39
O 1.13 -1.43 2.55
H -0.51 -0.32 -2.85
C 1.53 0.33 -1.09
H 1.91 -0.32 -1.88
H 0.11 1.93 -0.87
O 0.71 0.27 1.13
C -2.29 -1.48 -1.16
H -1.64 0.93 -2.33
H 0.77 1.78 -2.50
C 0.77 -0.31 2.36
O -0.10 -1.31 -0.35
H -0.71 0.94 3.25

Structure: CC(=O)O[C@@H]1CCC[C@@H](C=O)O1

24
C8H12O4
C -0.07 2.36 -1.26
C -0.86 -2.21 0.00
O 0.96 2.08 -1.81
C -0.32 0.15 -0.51
H 0.22 -0.10 -1.43
C 0.21 -2.16 1.08
C -0.70 3.71 -1.20
H 0.72 -3.11 1.19
C -1.44 -0.82 -0.24
H -2.13 -0.81 -1.09
H -0.42 -2.58 -0.93
H 2.50 0.16 2.05
H 1.75 -1.35 -0.18
H -1.71 3.67 -1.61
H -1.66 -2.91 0.28
H -0.24 -1.91 2.05
C 2.26 -0.89 1.82
H -0.09 4.42 -1.77
H -1.99 -0.47 0.64
C 1.22 -1.08 0.74
H -0.77 4.03 -0.17
O -0.85 1.45 -0.61
O 0.59 0.18 0.57
O 2.80 -1.81 2.38

Structure: CC(=O)O[C@@H]1CCC[C@H](C=O)O1

45
C15H22N4O4
H 0.29 2.05 0.09
C -1.51 -0.10 1.15
H 5.04 -0.91 -1.34
N 4.27 -0.36 -1.66
C -0.85 2.74 1.73
H -3.71 -0.82 -1.10
N 4.20 -2.07 0.33
H -4.51 -0.42 0.40
C -0.77 1.03 -2.30
O -0.94 0.26 -1.12
N 1.96 -2.52 1.91
H -0.43 0.62 -4.38
H -3.26 1.52 -1.18
C 3.06 -1.43 0.09
H -1.95 0.39 2.02
H 4.34 0.22 -2.48
C -3.56 -0.39 -0.12
H 0.30 -0.54 -3.27
C 3.12 -3.13 2.14
H 5.18 -3.41 1.55
C -0.18 -0.63 1.65
C -1.52 0.93 0.01
C -2.47 -1.18 0.65
H 3.14 -3.83 2.96
H -3.45 1.69 0.56
O 0.06 -0.71 2.84
C 3.06 -0.49 -1.08
H -1.95 -1.86 -0.02
O 2.06 0.10 -1.46
H -0.22 3.63 1.81
H -2.24 3.36 2.95
H -1.65 1.66 -2.47
H -1.10 3.01 -0.37
C -0.77 2.22 0.31
H 0.10 1.68 -2.20
H 0.57 -0.60 -0.26
C 1.92 -1.64 0.90
C 4.25 -2.91 1.36
H -2.88 -1.76 1.48
O -2.20 3.06 2.04
C -3.03 1.06 -0.22
H -1.45 -0.57 -3.56
C -0.58 0.07 -3.45
H -0.46 1.99 2.43
N 0.72 -1.01 0.66

Structure: CCO[C@@]1(CCO)CCC[C@H]1C(=O)Nc1nccnc1C(N)=O